Calculated geometry (isolated molecules, Å, at the energy minimum)

31
C13H13NO4
C -0.9124 -1.0436 -1.6823
H -3.6775 -0.3318 -0.0099
H -1.8925 -1.3633 -1.3627
H 3.9052 2.4842 0.5851
C 1.3093 1.9243 0.3413
C 1.0552 0.3449 -1.4592
O -2.9531 -2.0246 0.9173
C 0.0428 1.5334 0.8462
C -2.0351 0.1924 0.8272
C -0.7064 0.5774 0.2225
H 3.1158 3.7372 -0.4031
O -1.0823 -1.5818 2.0796
C -1.0835 -2.9455 2.5289
C -2.0782 -1.2664 1.2629
N 1.6143 -0.2015 -2.5739
O -3.0994 0.4405 -0.0563
C -0.3366 -1.5907 -2.8006
H 1.3987 -1.5502 -4.0880
H -0.3125 2.0179 1.7457
C 3.1948 3.3119 0.5983
H -2.1597 0.7796 1.7438
C 0.9310 -1.1322 -3.2047
H -0.8420 -2.3542 -3.3733
C 1.8120 1.3423 -0.7911
O 1.9287 2.8854 1.0683
H -0.2300 -3.0322 3.1897
H -2.0074 -3.1650 3.0565
H 2.7690 1.6010 -1.2153
C -0.2152 -0.0469 -0.9658
H 3.5315 4.0728 1.2936
H -0.9845 -3.6153 1.6793
SMILES: COC(=O)[C@H](O)c1cc(OC)cc2ncccc12

22
C8H8FNO4
C 1.8803 -1.4676 1.5332
H -2.0837 -0.0016 0.7886
C -0.0520 -0.6477 0.6738
H -1.4311 3.3644 -2.0323
O -0.5267 2.4712 -0.3892
O -0.9192 1.2254 1.9189
H -0.0002 4.1724 -1.3298
C 1.8534 -2.6017 0.7352
O -1.4482 0.8064 -1.5681
C 0.8007 -2.7191 -0.1534
C -0.4402 3.2239 -1.6109
O -1.1923 -1.8553 -1.0847
C -0.1701 -1.7189 -0.2104
C -1.0919 0.4600 0.7750
H 0.7120 -3.5690 -0.8141
H -0.0253 1.0354 2.2397
N 0.9754 -0.5263 1.5213
H 2.6301 -3.3454 0.8149
H -1.4967 -0.9705 -1.3590
F 2.8872 -1.3068 2.3940
C -1.0488 1.2706 -0.5166
H 0.1872 2.6999 -2.3259
SMILES: COC(=O)[C@H](O)c1nc(F)ccc1O

17
C5H5ClN2O4
N -2.4267 -1.0465 2.0908
H 0.0400 -1.5568 -1.0511
C -1.2870 -0.6082 0.2582
H 3.0127 0.9081 1.2694
C -1.5977 -1.5870 1.1409
C 2.4765 1.2278 0.3849
Cl -1.1092 -3.2084 1.1668
H 3.1293 1.2407 -0.4829
O 0.7433 1.3949 -1.6153
O 1.4343 0.2533 0.1981
H 2.0402 2.2118 0.5283
C -0.4450 -0.5805 -0.9734
O -1.2118 -0.3277 -2.1133
N -2.6257 0.1676 1.8390
H -0.9154 0.5270 -2.4543
C 0.6450 0.4784 -0.8413
O -1.9030 0.5056 0.6552
SMILES: COC(=O)[C@H](O)c1onnc1Cl

38
C11H16ClNO7S2
C -1.6295 0.0114 -2.4630
C 0.9000 -0.3718 0.8612
O -3.1809 -1.2078 -3.6826
H 0.8535 1.5779 3.7752
H -0.1701 -0.5426 0.7613
H -4.6129 -2.1145 -4.7731
C -4.1253 -2.2787 -3.8201
O 2.9415 -1.6828 1.2668
N -1.9680 2.3944 -2.1800
H -1.1374 0.2215 -3.4116
H 2.9506 1.9102 5.0250
H 3.2455 -1.2000 2.0457
H 1.1987 -2.4606 0.6306
H 4.3067 0.7716 4.9749
O 0.7344 1.2630 -2.4324
O -0.6514 -0.2098 -1.4455
C 1.5359 -1.6853 1.3187
H 2.0705 -0.7741 -0.9092
H 3.8023 1.6042 3.4863
C 0.9868 0.6107 3.2952
C 1.1230 0.8282 1.7926
S 2.6159 1.4412 -0.1468
O 2.3725 1.3580 1.5182
O -3.6751 0.9873 -1.6637
O -2.4576 -2.1468 -1.7663
C 1.4902 0.0533 -0.4968
C -2.4580 -1.2532 -2.5643
Cl -0.1785 2.0527 1.3558
C 0.4969 0.4678 -1.5572
H -0.9951 2.4778 -2.4222
C -2.5447 1.1806 -2.0576
H 1.1695 -1.9550 2.3132
H -2.4671 3.1877 -1.8202
C 3.4602 1.1657 4.4177
H -4.8437 -2.2375 -3.0061
H 0.0893 0.0226 3.4791
S 2.3640 -0.2311 4.1069
H -3.6127 -3.2363 -3.8058
SMILES: COC(=O)[C@H](OC(=O)[C@H]1SO[C@](Cl)(CSC)[C@@H]1CO)C(N)=O

38
C11H16ClNO7S2
H 4.3786 3.8500 -0.7092
H 2.0490 2.8129 -2.1013
C 1.0902 -0.6303 0.1242
O -3.0999 0.3927 -0.5311
O 3.1144 -0.2188 -1.3727
C 2.6256 1.9043 -2.2706
H -1.5831 -0.0337 -1.5820
H 3.6946 4.6208 -2.1671
C -0.1083 -1.5182 0.3104
O -1.1357 -0.7604 0.7719
S 4.3453 2.3397 -2.6000
H -2.0320 -3.4746 4.2806
H 0.1196 0.9899 -2.8092
N -4.6898 -0.6394 0.6979
H -5.4076 -0.0677 0.2918
H 2.2563 1.4231 -3.1744
H -0.8317 -2.2862 4.8649
H -2.5760 -1.8941 4.8774
H 5.4368 4.3425 -2.0455
C -1.7799 -2.4213 4.3601
O -3.7244 -2.3838 2.5968
O -0.1513 -2.7077 0.1850
H -2.3729 -2.3003 0.2186
C -2.6537 -1.9296 2.2650
S 2.5395 -1.5362 -0.4724
C 0.2787 0.0997 -2.1951
C 2.3992 0.9407 -1.1162
H 1.3081 -0.2051 1.1048
C 0.9399 0.5250 -0.8745
O -0.9242 -0.6022 -2.0099
O -1.5916 -1.8648 3.0473
Cl 3.0080 1.7242 0.4259
C 4.4580 3.9445 -1.7876
C -2.3757 -1.4138 0.8615
H -4.8997 -1.3385 1.3917
H 0.9453 -0.5725 -2.7348
C -3.4296 -0.4473 0.2887
H 0.3800 1.3364 -0.4110
SMILES: COC(=O)[C@H](OC(=O)[C@H]1SO[C@@](Cl)(CSC)[C@H]1CO)C(N)=O

24
C7H8FN3O5
C 1.8212 -1.4837 0.5852
C 0.2433 -1.3112 -1.3245
N -2.7481 3.3730 1.8756
O -0.1652 -0.1758 -1.8757
C -1.5600 1.6416 1.2362
F 2.6104 -0.5538 -0.1164
C -0.3116 -0.2337 -3.3039
H 0.6400 -0.4849 -3.7631
N -1.5436 3.7337 1.8692
H -0.6369 0.7556 -3.6002
O -2.8166 2.0153 1.4681
H -0.2500 -2.0082 0.6142
C -0.7384 2.6917 1.4759
C 0.3799 -1.2303 0.1867
O 0.0121 0.0412 0.7141
O -2.1633 -0.5310 0.4893
H 2.9237 -1.6309 2.2613
O 0.4972 -2.3264 -1.9168
N 1.9845 -1.3967 1.9792
H 1.7410 -0.4810 2.3276
H 0.3273 2.7796 1.3910
C -1.3133 0.2632 0.7719
H 2.1187 -2.4653 0.2244
H -1.0524 -0.9823 -3.5694
SMILES: COC(=O)[C@H](OC(=O)c1cnno1)[C@H](N)F